Calculated bond lengths and angles (gas phase, atoms numbered as in the SMILES, hydrogens last):

CS[C@@]12SCCC[C@H](S)[C@@H]1[C@@](N)(F)CCC[C@H](C(C)C)N2C(N)=O

bond     length (Å)
C1-S2    1.812
S2-C3    1.878
C3-S4    1.843
S4-C5    1.805
C5-C6    1.519
C6-C7    1.525
C7-C8    1.531
C8-S9    1.845
C8-C10   1.556
C10-C11  1.555
C11-N12  1.439
C11-F13  1.408
C11-C14  1.539
C14-C15  1.535
C15-C16  1.529
C16-C17  1.529
C17-C18  1.550
C18-C19  1.526
C18-C20  1.529
C17-N21  1.477
N21-C22  1.373
C22-N23  1.378
C22=O24  1.225
C10-C3   1.557
N21-C3   1.484

angle       value (degrees)
C1-S2-C3    109.8
S2-C3-S4    95.0
S2-C3-C10   107.8
S2-C3-N21   110.4
S4-C3-C10   119.8
S4-C3-N21   109.1
C10-C3-N21  113.1
C3-S4-C5    108.9
S4-C5-C6    115.2
C5-C6-C7    116.2
C6-C7-C8    114.8
C7-C8-S9    109.7
C7-C8-C10   119.4
S9-C8-C10   108.8

CS[C@@H]1[C@@H](C#N)NC[C@@]1(CN)B(O)O

bond     length (Å)
C1-S2    1.800
S2-C3    1.817
C3-C4    1.561
C4-C5    1.467
C5#N6    1.156
C4-N7    1.468
N7-C8    1.467
C8-C9    1.528
C9-C10   1.524
C10-N11  1.468
C9-B12   1.601
B12-O13  1.364
B12-O14  1.356
C9-C3    1.558

angle       value (degrees)
C1-S2-C3    101.0
S2-C3-C4    105.8
S2-C3-C9    118.1
C4-C3-C9    103.8
C3-C4-C5    112.5
C3-C4-N7    105.4
C5-C4-N7    111.2
C4-C5-N6    179.6
C4-N7-C8    105.1
N7-C8-C9    101.8
C8-C9-C10   111.7
C8-C9-B12   111.2
C8-C9-C3    101.3
C10-C9-B12  109.2

CS[C@@H]1[C@H](C#N)NC[C@@]1(CN)B(O)O

bond     length (Å)
C1-S2    1.804
S2-C3    1.819
C3-C4    1.544
C4-C5    1.470
C5#N6    1.156
C4-N7    1.465
N7-C8    1.470
C8-C9    1.535
C9-C10   1.530
C10-N11  1.470
C9-B12   1.599
B12-O13  1.352
B12-O14  1.368
C9-C3    1.553

angle       value (degrees)
C1-S2-C3    100.2
S2-C3-C4    114.3
S2-C3-C9    111.9
C4-C3-C9    100.6
C3-C4-C5    114.0
C3-C4-N7    105.7
C5-C4-N7    111.7
C4-C5-N6    176.8
C4-N7-C8    108.2
N7-C8-C9    106.6
C8-C9-C10   111.5
C8-C9-B12   112.4
C8-C9-C3    100.9
C10-C9-B12  109.8